**Reaction enthalpies from bond strengths (calculated, isolated molecules, 298.15 K, bond dissociation enthalpies in kJ/mol, machine-learned potential, ±2 kJ/mol)**

CC1(C(F)F)OCCO1 + CCl (chloromethane) → C (methane) + CC1(C(F)(F)Cl)OCCO1; broken H-C in CC1(C(F)F)OCCO1 427.1, C-Cl in CCl (chloromethane) 349.7; formed H-C in C (methane) 438.0, C-Cl in CC1(C(F)(F)Cl)OCCO1 360.9; ΔH 776.8 - 798.9 = -22.1 kJ/mol